## Proton affinities, computed (gas phase, 298.15 K, ±0.5 kcal/mol)

### CC(=O)Oc1c[nH]c(F)n1

| ion formed | atom | proton affinity (kcal/mol) |
| --- | --- | --- |
| CC(=O)Oc1c[nH]c(F)[nH+]1 | N | 215.6 |
| CC(=[OH+])Oc1c[nH]c(F)n1 | O | 207.4 |

### COC(=O)CC#CCC1CC1

| ion formed | atom | proton affinity (kcal/mol) |
| --- | --- | --- |
| COC(=[OH+])CC#CCC1CC1 | O | 205.5 |
| C[OH+]C(=O)CC#CCC1CC1 | O | 186.4 |

### OB(O)N=CC=Cc1ccccc1

| ion formed | atom | proton affinity (kcal/mol) |
| --- | --- | --- |
| OB(O)[NH+]=CC=Cc1ccccc1 | N | 238.2 |
| OB([OH2+])N=CC=Cc1ccccc1 | O | 192.9 |

### CCc1cccc(S(C)(=O)=O)c1

| ion formed | atom | proton affinity (kcal/mol) |
| --- | --- | --- |
| CCc1cccc(S(C)(=O)=[OH+])c1 | O | 199.7 |

### C=CC=C(C(=O)O)C(=O)C=C

| ion formed | atom | proton affinity (kcal/mol) |
| --- | --- | --- |
| C=CC=C(C(=O)O)C(=[OH+])C=C | O | 214.2 |

### CC(=O)c1ccc(Cl)[nH]1

| ion formed | atom | proton affinity (kcal/mol) |
| --- | --- | --- |
| CC(=[OH+])c1ccc(Cl)[nH]1 | O | 211.9 |